Reaction enthalpies from bond strengths (computed, gas phase, 298.15 K, bond dissociation enthalpies in kcal/mol, ±0.5 kcal/mol)

N#CC=C[N+](=O)[O-] + F → O=[N+]([O-])C=CF + C#N: ΔH 16.7 kcal/mol
  broken: C-C in N#CC=C[N+](=O)[O-] 129.7, F-H in F 136.3
  formed: C-F in O=[N+]([O-])C=CF 123.0, C-H in C#N 126.3

N#CCC=CC(F)(F)F + C → CC=CC(F)(F)F + CC#N: ΔH -1.0 kcal/mol
  broken: C-C in N#CCC=CC(F)(F)F 94.9, C-H in C 104.7
  formed: C-C in CC=CC(F)(F)F 104.3, C-H in CC#N 96.3